Computed heats of reaction (isolated molecules, 298.15 K, ±3 kJ/mol):

reaction	type	heat of reaction (kJ/mol)
CC(=O)c1ccc(-c2ccccc2)o1 + ClCl -> CC(=O)c1ccc(-c2cccc(Cl)c2)o1 + Cl	chlorination of the aromatic ring	-122
CC(=O)c1ccc(C(=O)O)o1 + CO -> COC(=O)c1ccc(C(C)=O)o1 + O	esterification with methanol	-22
CC(=O)c1ccc(C(C)(C)C)o1 + ClCl -> CC(=O)c1ccc(C(C)(C)CCl)o1 + Cl	chlorination of a saturated carbon	-117
CC(=O)c1ccc(C(C)=O)o1 + ClCl -> CC(=O)c1cc(Cl)c(C(C)=O)o1 + Cl	chlorination of the aromatic ring	-101